Computed conformers (gas phase, atoms numbered as in the SMILES, hydrogens last, from a machine-learned potential, ±0.4 kJ/mol)

CS[C@@]1(SCCCn2cccn2)C[C@@H]2CCO[C@H]2[C@@H](NC(C)=O)C1

conformer  shape                                                                                                                                                                                           relative energy (kJ/mol)
1          C1-S2-C3-S4 -54°; S2-C3-S4-C5 -47°; C3-S4-C5-C6 -131°; S4-C5-C6-C7 85°; C5-C6-C7-N8 71°; S2 on C3 axial; S4 on C3 equatorial; C15 on C14 equatorial; O17 on C18 equatorial; N20 on C19 axial    0.0
2          C1-S2-C3-S4 61°; S2-C3-S4-C5 57°; C3-S4-C5-C6 97°; S4-C5-C6-C7 178°; C5-C6-C7-N8 -59°; S2 on C3 axial; S4 on C3 equatorial; C15 on C14 equatorial; O17 on C18 equatorial; N20 on C19 axial      5.4
3          C1-S2-C3-S4 -67°; S2-C3-S4-C5 -61°; C3-S4-C5-C6 -98°; S4-C5-C6-C7 156°; C5-C6-C7-N8 -72°; S2 on C3 axial; S4 on C3 equatorial; C15 on C14 equatorial; O17 on C18 equatorial; N20 on C19 axial   5.8
4          C1-S2-C3-S4 63°; S2-C3-S4-C5 51°; C3-S4-C5-C6 -105°; S4-C5-C6-C7 -178°; C5-C6-C7-N8 -180°; S2 on C3 axial; S4 on C3 equatorial; C15 on C14 equatorial; O17 on C18 equatorial; N20 on C19 axial  5.9
5          C1-S2-C3-S4 -61°; S2-C3-S4-C5 -64°; C3-S4-C5-C6 176°; S4-C5-C6-C7 91°; C5-C6-C7-N8 -60°                                                                                                         7.7

CS[C@@]1(SCCCn2cccn2)C[C@@H]2CCO[C@H]2[C@H](NC(C)=O)C1

conformer  shape                                                                                                                                                                                              relative energy (kJ/mol)
1          C1-S2-C3-S4 66°; S2-C3-S4-C5 58°; C3-S4-C5-C6 96°; S4-C5-C6-C7 179°; C5-C6-C7-N8 -60°; S2 on C3 axial; S4 on C3 equatorial; C15 on C14 equatorial; O17 on C18 equatorial; N20 on C19 equatorial    0.0
2          C1-S2-C3-S4 67°; S2-C3-S4-C5 59°; C3-S4-C5-C6 90°; S4-C5-C6-C7 61°; C5-C6-C7-N8 -174°; S2 on C3 axial; S4 on C3 equatorial; C15 on C14 equatorial; O17 on C18 equatorial; N20 on C19 equatorial    0.6
3          C1-S2-C3-S4 70°; S2-C3-S4-C5 64°; C3-S4-C5-C6 -172°; S4-C5-C6-C7 79°; C5-C6-C7-N8 -68°; S2 on C3 axial; S4 on C3 equatorial; C15 on C14 equatorial; O17 on C18 equatorial; N20 on C19 equatorial   1.8
4          C1-S2-C3-S4 68°; S2-C3-S4-C5 62°; C3-S4-C5-C6 -167°; S4-C5-C6-C7 179°; C5-C6-C7-N8 176°; S2 on C3 axial; S4 on C3 equatorial; C15 on C14 equatorial; O17 on C18 equatorial; N20 on C19 equatorial  2.8
5          C1-S2-C3-S4 -60°; S2-C3-S4-C5 -80°; C3-S4-C5-C6 70°; S4-C5-C6-C7 177°; C5-C6-C7-N8 -62°; S2 on C3 axial; S4 on C3 equatorial; C15 on C14 equatorial; O17 on C18 equatorial; N20 on C19 equatorial  9.7

CS[C@@]1(Sc2ccccc2Cl)C[C@@H]1[Si](C)(C)C

conformer  shape                                                                       relative energy (kJ/mol)
1          C1-S2-C3-S4 -60°; S2-C3-S4-C5 -79°; C3-S4-C5-C6 20°; C12-C13-Si14-C15 -36°  0.0
2          C1-S2-C3-S4 -62°; S2-C3-S4-C5 -66°; C3-S4-C5-C6 -5°; C12-C13-Si14-C15 -14°  0.2
3          C1-S2-C3-S4 70°; S2-C3-S4-C5 70°; C3-S4-C5-C6 -85°; C12-C13-Si14-C15 -135°  1.7
4          C1-S2-C3-S4 68°; S2-C3-S4-C5 65°; C3-S4-C5-C6 80°; C12-C13-Si14-C15 107°    4.0

CS[C@@]1(Sc2ccccc2Cl)C[C@H]1[Si](C)(C)C

conformer  shape                                                                         relative energy (kJ/mol)
1          C1-S2-C3-S4 -66°; S2-C3-S4-C5 -72°; C3-S4-C5-C6 -6°; C12-C13-Si14-C15 10°     0.0
2          C1-S2-C3-S4 -69°; S2-C3-S4-C5 -81°; C3-S4-C5-C6 79°; C12-C13-Si14-C15 132°    4.4
3          C1-S2-C3-S4 -67°; S2-C3-S4-C5 -66°; C3-S4-C5-C6 -80°; C12-C13-Si14-C15 -111°  5.5
4          C1-S2-C3-S4 -68°; S2-C3-S4-C5 -64°; C3-S4-C5-C6 -77°; C12-C13-Si14-C15 -109°  5.6
5          C1-S2-C3-S4 55°; S2-C3-S4-C5 75°; C3-S4-C5-C6 -80°; C12-C13-Si14-C15 10°      11.2

CS[C@@]1([N+](=O)[O-])C[C@@](C)(Cl)N(C(=O)COC(F)(F)F)[C@@H]1[N+](=O)[O-]

conformer  shape                                                                                                relative energy (kJ/mol)
1          C1-S2-C3-N4 -82°; S2-C3-N4-O5 92°; C8-N11-C12-O13 -11°; N11-C12-C14-O15 -52°; C12-C14-O15-C16 -79°   0.0
2          C1-S2-C3-N4 53°; S2-C3-N4-O5 89°; C8-N11-C12-O13 -7°; N11-C12-C14-O15 178°; C12-C14-O15-C16 -96°     8.7
3          C1-S2-C3-N4 54°; S2-C3-N4-O5 89°; C8-N11-C12-O13 -7°; N11-C12-C14-O15 179°; C12-C14-O15-C16 -176°    9.7
4          C1-S2-C3-N4 58°; S2-C3-N4-O5 -85°; C8-N11-C12-O13 177°; N11-C12-C14-O15 166°; C12-C14-O15-C16 -180°  10.0

CS[C@@]1([N+](=O)[O-])C[C@](C)(Cl)N(C(=O)COC(F)(F)F)[C@H]1[N+](=O)[O-]

conformer  shape                                                                                              relative energy (kJ/mol)
1          C1-S2-C3-N4 56°; S2-C3-N4-O5 68°; C8-N11-C12-O13 5°; N11-C12-C14-O15 -56°; C12-C14-O15-C16 167°    0.0
2          C1-S2-C3-N4 55°; S2-C3-N4-O5 -106°; C8-N11-C12-O13 6°; N11-C12-C14-O15 54°; C12-C14-O15-C16 75°    3.3
3          C1-S2-C3-N4 57°; S2-C3-N4-O5 72°; C8-N11-C12-O13 166°; N11-C12-C14-O15 151°; C12-C14-O15-C16 -86°  5.1
4          C1-S2-C3-N4 56°; S2-C3-N4-O5 71°; C8-N11-C12-O13 175°; N11-C12-C14-O15 -164°; C12-C14-O15-C16 91°  5.8